## Electron affinities of radicals (computed, isolated molecules, 298.15 K, ±0.5 kcal/mol)

radical: anion, electron affinity (kcal/mol)
- N#Cc1ccc2cccc(C[O])c2c1: N#Cc1ccc2cccc(C[O-])c2c1, 59.6
- [C]#CCC=CCF: [C-]#CCC=CCF, 71.1
- [CH2]C(=O)On1cccc1: [CH2-]C(=O)On1cccc1, 54.6
- N[C](F)C(=O)NCc1ccccc1: N[C-](F)C(=O)NCc1ccccc1, 27.9
- NC(F)C(=O)[N]Cc1ccccc1: NC(F)C(=O)[N-]Cc1ccccc1, 74.6
- N#CC1=Cc2cccc(Cl)c2[N]1: N#Cc1cc2cccc(Cl)c2[n-]1, 79.6
- [NH]C(=O)CCC(=O)NCO: [NH-]C(=O)CCC(=O)NCO, 84.7
- NC(=O)[CH]CC(=O)NCO: NC(=O)[CH-]CC(=O)NCO, 51.0
- NC(=O)C[CH]C(=O)NCO: NC(=O)C[CH-]C(=O)NCO, 51.8
- NC(=O)CCC(=O)[N]CO: NC(=O)CCC(=O)[N-]CO, 80.3
- NC(=O)CCC(=O)NC[O]: NC(=O)CCC(=O)NC[O-], 71.0